Bond lengths and angles, calculated (isolated molecules, atoms numbered as in the SMILES, hydrogens last)

CC(C)[C@H](Br)COC(F)(F)F

| bond | length (Å) |
| --- | --- |
| C1-C2 | 1.523 |
| C2-C3 | 1.523 |
| C2-C4 | 1.524 |
| C4-Br5 | 1.959 |
| C4-C6 | 1.519 |
| C6-O7 | 1.442 |
| O7-C8 | 1.337 |
| C8-F9 | 1.337 |
| C8-F10 | 1.320 |
| C8-F11 | 1.342 |

| angle | value (degrees) |
| --- | --- |
| C1-C2-C3 | 111.3 |
| C1-C2-C4 | 111.4 |
| C3-C2-C4 | 113.6 |
| C2-C4-Br5 | 112.5 |
| C2-C4-C6 | 114.8 |
| Br5-C4-C6 | 104.6 |
| C4-C6-O7 | 110.5 |
| C6-O7-C8 | 115.6 |
| O7-C8-F9 | 112.6 |
| O7-C8-F10 | 108.4 |
| O7-C8-F11 | 112.6 |
| F9-C8-F10 | 108.4 |
| F9-C8-F11 | 106.3 |
| F10-C8-F11 | 108.3 |

NC(=O)n1nnnc1C(=O)O

| bond | length (Å) |
| --- | --- |
| N1-C2 | 1.334 |
| C2=O3 | 1.194 |
| C2-N4 | 1.482 |
| N4:N5 | 1.351 |
| N5:N6 | 1.284 |
| N6:N7 | 1.353 |
| N7:C8 | 1.312 |
| C8-C9 | 1.493 |
| C9=O10 | 1.204 |
| C9-O11 | 1.322 |
| C8:N4 | 1.355 |

| angle | value (degrees) |
| --- | --- |
| N1-C2-O3 | 128.6 |
| N1-C2-N4 | 113.1 |
| O3-C2-N4 | 118.4 |
| C2-N4-N5 | 116.2 |
| C2-N4-C8 | 137.0 |
| N5-N4-C8 | 106.8 |
| N4-N5-N6 | 107.7 |
| N5-N6-N7 | 110.5 |
| N6-N7-C8 | 106.4 |
| N7-C8-C9 | 118.8 |
| N7-C8-N4 | 108.7 |
| C9-C8-N4 | 132.5 |
| C8-C9-O10 | 125.2 |
| C8-C9-O11 | 112.4 |

C=C[C@H](CF)OC/C=C/[SiH3]

| bond | length (Å) |
| --- | --- |
| C1=C2 | 1.331 |
| C2-C3 | 1.500 |
| C3-C4 | 1.511 |
| C4-F5 | 1.384 |
| C3-O6 | 1.416 |
| O6-C7 | 1.408 |
| C7-C8 | 1.493 |
| C8=C9 | 1.337 |
| C9-Si10 | 1.849 |

| angle | value (degrees) |
| --- | --- |
| C1-C2-C3 | 123.3 |
| C2-C3-C4 | 111.9 |
| C2-C3-O6 | 112.0 |
| C4-C3-O6 | 106.8 |
| C3-C4-F5 | 110.6 |
| C3-O6-C7 | 113.0 |
| O6-C7-C8 | 110.3 |
| C7-C8-C9 | 125.2 |
| C8-C9-Si10 | 122.1 |

CC(C)(CO)n1nnc(Br)n1

| bond | length (Å) |
| --- | --- |
| C1-C2 | 1.521 |
| C2-C3 | 1.522 |
| C2-C4 | 1.530 |
| C4-O5 | 1.406 |
| C2-N6 | 1.480 |
| N6:N7 | 1.319 |
| N7:N8 | 1.315 |
| N8:C9 | 1.343 |
| C9-Br10 | 1.848 |
| C9:N11 | 1.326 |
| N11:N6 | 1.324 |

| angle | value (degrees) |
| --- | --- |
| C1-C2-C3 | 111.8 |
| C1-C2-C4 | 111.6 |
| C1-C2-N6 | 108.0 |
| C3-C2-C4 | 109.4 |
| C3-C2-N6 | 107.8 |
| C4-C2-N6 | 108.1 |
| C2-C4-O5 | 114.4 |
| C2-N6-N7 | 123.7 |
| C2-N6-N11 | 122.5 |
| N7-N6-N11 | 113.7 |
| N6-N7-N8 | 106.9 |
| N7-N8-C9 | 104.9 |
| N8-C9-Br10 | 123.4 |
| N8-C9-N11 | 113.6 |

O=S(=O)(c1cncc(O)c1)[C@]12CCCC[C@@H]1NCO2

| bond | length (Å) |
| --- | --- |
| O1=S2 | 1.436 |
| S2=O3 | 1.441 |
| S2-C4 | 1.764 |
| C4:C5 | 1.388 |
| C5:N6 | 1.337 |
| N6:C7 | 1.329 |
| C7:C8 | 1.398 |
| C8-O9 | 1.358 |
| C8:C10 | 1.383 |
| S2-C11 | 1.850 |
| C11-C12 | 1.517 |
| C12-C13 | 1.539 |
| C13-C14 | 1.535 |
| C14-C15 | 1.537 |
| C15-C16 | 1.509 |
| C16-N17 | 1.454 |
| N17-C18 | 1.442 |
| C18-O19 | 1.474 |
| C10:C4 | 1.390 |
| C16-C11 | 1.532 |
| O19-C11 | 1.402 |

| angle | value (degrees) |
| --- | --- |
| O1-S2-O3 | 119.4 |
| O1-S2-C4 | 107.6 |
| O1-S2-C11 | 111.5 |
| O3-S2-C4 | 107.2 |
| O3-S2-C11 | 107.4 |
| C4-S2-C11 | 102.3 |
| S2-C4-C5 | 119.7 |
| S2-C4-C10 | 119.9 |
| C5-C4-C10 | 120.4 |
| C4-C5-N6 | 122.1 |
| C5-N6-C7 | 117.9 |
| N6-C7-C8 | 123.6 |
| C7-C8-O9 | 117.3 |
| C7-C8-C10 | 118.9 |

CN(C)[C@H]1CCC[C@H](CN)O1

| bond | length (Å) |
| --- | --- |
| C1-N2 | 1.455 |
| N2-C3 | 1.456 |
| N2-C4 | 1.432 |
| C4-C5 | 1.517 |
| C5-C6 | 1.525 |
| C6-C7 | 1.525 |
| C7-C8 | 1.525 |
| C8-C9 | 1.529 |
| C9-N10 | 1.457 |
| C8-O11 | 1.427 |
| O11-C4 | 1.437 |

| angle | value (degrees) |
| --- | --- |
| C1-N2-C3 | 110.2 |
| C1-N2-C4 | 111.8 |
| C3-N2-C4 | 114.7 |
| N2-C4-C5 | 114.0 |
| N2-C4-O11 | 109.4 |
| C5-C4-O11 | 110.1 |
| C4-C5-C6 | 109.4 |
| C5-C6-C7 | 109.6 |
| C6-C7-C8 | 111.7 |
| C7-C8-C9 | 113.3 |
| C7-C8-O11 | 111.0 |
| C9-C8-O11 | 111.3 |
| C8-C9-N10 | 114.5 |
| C8-O11-C4 | 115.1 |